## Reaction thermochemistry, computed (isolated molecules, 298.15 K, machine-learned potential, ±0.8 kcal/mol)

reaction,type,ΔH (kcal/mol),Gibbs energy of reaction (kcal/mol)
CC(=O)C1CC(S(C)(=O)=O)C(=O)O1 + CO (methanol) -> COC(C)(O)C1CC(S(C)(=O)=O)C(=O)O1,addition of methanol to the carbonyl group,-11.8,1.4
CC(=O)C1CC(S(C)(=O)=O)C(=O)O1 + [H][H] (hydrogen) -> CC(O)C1CC(S(C)(=O)=O)C(=O)O1,hydrogenation of the C=O bond,-17.4,-8.7
CC(=O)C1CC(S(C)(=O)=O)C(=O)O1 + ClCl (chlorine) -> CC(=O)C1CC(S(=O)(=O)CCl)C(=O)O1 + Cl (hydrogen chloride),chlorination of a saturated carbon,-20.7,-20.5
CC(=O)C1CC(S(C)(=O)=O)C(=O)O1 + CN (methylamine) -> CN=C(C)C1CC(S(C)(=O)=O)C(=O)O1 + O (water),imine formation with methylamine,-2.1,-1.7
CC(=O)C1CC(S(C)(=O)=O)C(=O)O1 + ClCl (chlorine) -> CC(=O)C1OC(=O)C(S(C)(=O)=O)C1Cl + Cl (hydrogen chloride),chlorination of a saturated carbon,-26.2,-25.5
CC(=O)C1CC(S(C)(=O)=O)C(=O)O1 + C (methane) -> CC1CC(S(C)(=O)=O)C(=O)O1 + CC=O (acetaldehyde),exchange of groups with methane,5.6,3.2
CC(=O)C1CC(S(C)(=O)=O)C(=O)O1 + C (methane) -> CC (ethane) + CS(=O)(=O)C1CC(C=O)OC1=O,exchange of groups with methane,11.5,10.6
CC(=O)C1CC(S(C)(=O)=O)C(=O)O1 + O (water) -> CC(O)(O)C1CC(S(C)(=O)=O)C(=O)O1,hydration of the carbonyl group,-9.0,2.9
CC(=O)C1CC(S)C(=O)O1 + CO (methanol) -> COC(C)(O)C1CC(S)C(=O)O1,addition of methanol to the carbonyl group,-11.3,2.3
CC(=O)C1CC(S)C(=O)O1 + C#N (hydrogen cyanide) -> CC(O)(C#N)C1CC(S)C(=O)O1,addition of hydrogen cyanide to the carbonyl group,-13.0,-1.2
CC(=O)C1CC(S)C(=O)O1 + C (methane) -> CC (ethane) + O=CC1CC(S)C(=O)O1,exchange of groups with methane,10.5,10.0
CC(=O)C1CC(S)C(=O)O1 + ClCl (chlorine) -> CC(=O)C1OC(=O)C(S)C1Cl + Cl (hydrogen chloride),chlorination of a saturated carbon,-27.9,-27.1
CC(=O)C1CC(S)C(=O)O1 + [H][H] (hydrogen) -> CC(O)C1CC(S)C(=O)O1,hydrogenation of the C=O bond,-18.4,-9.1
CC(=O)C1CC(S)C(=O)O1 + C (methane) -> CC1CC(S)C(=O)O1 + CC=O (acetaldehyde),exchange of groups with methane,5.5,3.6
CC(=O)C1CC(S)C(=O)O1 + NO (hydroxylamine) -> CC(=NO)C1CC(S)C(=O)O1 + O (water),oxime formation,-12.0,-10.6
CC(=O)C1CC(S)C(=O)O1 + ClCl (chlorine) -> CC(=O)C1(Cl)CC(S)C(=O)O1 + Cl (hydrogen chloride),chlorination of a saturated carbon,-30.2,-29.9
CC(=O)C1CC([N+](=O)[O-])OC1=O + CN (methylamine) -> CN=C(C)C1CC([N+](=O)[O-])OC1=O + O (water),imine formation with methylamine,-1.7,-0.7
CC(=O)C1CC([N+](=O)[O-])OC1=O + CO (methanol) -> COC(C)(O)C1CC([N+](=O)[O-])OC1=O,addition of methanol to the carbonyl group,-12.3,1.6
CC(=O)C1CC([N+](=O)[O-])OC1=O + O (water) -> CC(O)(O)C1CC([N+](=O)[O-])OC1=O,hydration of the carbonyl group,-8.6,3.9
CC(=O)C1CC([N+](=O)[O-])OC1=O + NO (hydroxylamine) -> CC(=NO)C1CC([N+](=O)[O-])OC1=O + O (water),oxime formation,-9.5,-7.4
CC(=O)C1CC([N+](=O)[O-])OC1=O + ClCl (chlorine) -> O=C(CCl)C1CC([N+](=O)[O-])OC1=O + Cl (hydrogen chloride),chlorination of a saturated carbon,-24.0,-23.1
CC(=O)C1CC([N+](=O)[O-])OC1=O + C#N (hydrogen cyanide) -> CC(O)(C#N)C1CC([N+](=O)[O-])OC1=O,addition of hydrogen cyanide to the carbonyl group,-11.4,0.8
CC(=O)C1CC([N+](=O)[O-])OC1=O + C (methane) -> CC (ethane) + O=CC1CC([N+](=O)[O-])OC1=O,exchange of groups with methane,11.5,10.7
CC(=O)C1CC([N+](=O)[O-])OC1=O + ClCl (chlorine) -> CC(=O)C1(Cl)CC([N+](=O)[O-])OC1=O + Cl (hydrogen chloride),chlorination of a saturated carbon,-23.4,-22.2
CC(=O)C1CC(c2ccccc2)C(=O)O1 + O (water) -> CC(O)(O)C1CC(c2ccccc2)C(=O)O1,hydration of the carbonyl group,-9.1,2.5
CC(=O)C1CC(c2ccccc2)C(=O)O1 + O[N+](=O)[O-] (nitric acid) -> CC(=O)C1CC(c2cccc([N+](=O)[O-])c2)C(=O)O1 + O (water),nitration of the aromatic ring with nitric acid,-29.8,-28.7
CC(=O)C1CC(c2ccccc2)C(=O)O1 + C (methane) -> CC (ethane) + O=CC1CC(c2ccccc2)C(=O)O1,exchange of groups with methane,11.2,9.5
CC(=O)C1CC(c2ccccc2)C(=O)O1 + CN (methylamine) -> CN=C(C)C1CC(c2ccccc2)C(=O)O1 + O (water),imine formation with methylamine,-2.0,-1.6
CC(=O)C1CC(c2ccccc2)C(=O)O1 + C#N (hydrogen cyanide) -> CC(O)(C#N)C1CC(c2ccccc2)C(=O)O1,addition of hydrogen cyanide to the carbonyl group,-13.3,-1.9
CC(=O)C1CC(c2ccccc2)C(=O)O1 + NO (hydroxylamine) -> CC(=NO)C1CC(c2ccccc2)C(=O)O1 + O (water),oxime formation,-11.8,-10.8
CC(=O)C1CC(c2ccccc2)C(=O)O1 + ClCl (chlorine) -> CC(=O)C1CC(c2cccc(Cl)c2)C(=O)O1 + Cl (hydrogen chloride),chlorination of the aromatic ring,-29.1,-29.0
CC(=O)C1CC(c2ccccc2)C(=O)O1 + ClCl (chlorine) -> CC(=O)C1CC(c2ccc(Cl)cc2)C(=O)O1 + Cl (hydrogen chloride),chlorination of the aromatic ring,-28.9,-28.9
CC(=O)C1CC(c2ccccc2)OC1=O + ClCl (chlorine) -> CC(=O)C1C(=O)OC(c2ccccc2)C1Cl + Cl (hydrogen chloride),chlorination of a saturated carbon,-27.7,-27.1
CC(=O)C1CC(c2ccccc2)OC1=O + ClCl (chlorine) -> CC(=O)C1CC(c2ccccc2Cl)OC1=O + Cl (hydrogen chloride),chlorination of the aromatic ring,-29.1,-28.2
CC(=O)C1CC(c2ccccc2)OC1=O + [H][H] (hydrogen) -> CC(O)C1CC(c2ccccc2)OC1=O,hydrogenation of the C=O bond,-16.6,-7.1
CC(=O)C1CC(c2ccccc2)OC1=O + NO (hydroxylamine) -> CC(=NO)C1CC(c2ccccc2)OC1=O + O (water),oxime formation,-9.6,-8.1
CC(=O)C1CC(c2ccccc2)OC1=O + O (water) -> CC(O)(O)C1CC(c2ccccc2)OC1=O,hydration of the carbonyl group,-8.4,4.1
CC(=O)C1CC(c2ccccc2)OC1=O + CN (methylamine) -> CN=C(C)C1CC(c2ccccc2)OC1=O + O (water),imine formation with methylamine,-1.1,-0.1
CC(=O)C1CC(c2ccccc2)OC1=O + ClCl (chlorine) -> CC(=O)C1(Cl)CC(c2ccccc2)OC1=O + Cl (hydrogen chloride),chlorination of a saturated carbon,-25.4,-24.6
CC(=O)C1CC(c2ccccc2)OC1=O + O[N+](=O)[O-] (nitric acid) -> CC(=O)C1CC(c2cccc([N+](=O)[O-])c2)OC1=O + O (water),nitration of the aromatic ring with nitric acid,-29.9,-28.2
CC(=O)NC1CC(Br)C(=O)O1 -> CC(=O)NC1C=CC(=O)O1 + Br (hydrogen bromide),loss of hydrogen bromide,11.9,0.4
CC(=O)NC1CC(Br)C(=O)O1 + ClCl (chlorine) -> CC(=O)NC1CC(Cl)(Br)C(=O)O1 + Cl (hydrogen chloride),chlorination of a saturated carbon,-24.4,-24.0
CC(=O)NC1CC(Br)C(=O)O1 + N (ammonia) -> CC(=O)NC1CC(N)C(=O)O1 + Br (hydrogen bromide),exchange of bromine for amino,-0.6,0.0
CC(=O)NC1CC(Br)C(=O)O1 + O (water) -> CC(=O)O (acetic acid) + NC1CC(Br)C(=O)O1,hydrolysis of the C(=O)-N bond,0.1,-1.4
CC(=O)NC1CC(Br)C(=O)O1 + C (methane) -> CC (ethane) + O=CNC1CC(Br)C(=O)O1,exchange of groups with methane,9.7,9.5
CC(=O)NC1CC(Br)C(=O)O1 + Cl (hydrogen chloride) -> CC(=O)NC1CC(Cl)C(=O)O1 + Br (hydrogen bromide),exchange of bromine for chlorine,1.8,1.4
CC(=O)NC1CC(Br)C(=O)O1 + ClCl (chlorine) -> CC(=O)NC1(Cl)CC(Br)C(=O)O1 + Cl (hydrogen chloride),chlorination of a saturated carbon,-28.7,-28.3
CC(=O)NC1CC(C#N)OC1=O + O (water) -> CC(=O)O (acetic acid) + N#CC1CC(N)C(=O)O1,hydrolysis of the C(=O)-N bond,4.9,3.6
CC(=O)NC1CC(C#N)OC1=O + ClCl (chlorine) -> CC(=O)NC1CC(Cl)(C#N)OC1=O + Cl (hydrogen chloride),chlorination of a saturated carbon,-25.9,-25.1
CC(=O)NC1CC(C#N)OC1=O + O (water) -> CC(=O)NC1CC(C(N)=O)OC1=O,addition of water to the C≡N bond,-24.4,-13.0
CC(=O)NC1CC(C#N)OC1=O + ClCl (chlorine) -> CC(=O)NC1(Cl)CC(C#N)OC1=O + Cl (hydrogen chloride),chlorination of a saturated carbon,-28.2,-27.2
CC(=O)NC1CC(C#N)OC1=O + C (methane) -> CC (ethane) + N#CC1CC(NC=O)C(=O)O1,exchange of groups with methane,9.5,9.3
CC(=O)NC1CC(C(=O)O)C(=O)O1 + CO (methanol) -> COC(=O)C1CC(NC(C)=O)OC1=O + O (water),esterification with methanol,-6.0,-4.7
CC(=O)NC1CC(C(=O)O)C(=O)O1 + CN (methylamine) -> CNC(=O)C1CC(NC(C)=O)OC1=O + O (water),condensation of the acid with methylamine,-9.8,-8.8
CC(=O)NC1CC(C(=O)O)C(=O)O1 + C (methane) -> CC (ethane) + O=CNC1CC(C(=O)O)C(=O)O1,exchange of groups with methane,10.9,10.6
CC(=O)NC1CC(C(=O)O)C(=O)O1 + ClCl (chlorine) -> O=C(CCl)NC1CC(C(=O)O)C(=O)O1 + Cl (hydrogen chloride),chlorination of a saturated carbon,-24.8,-23.5
CC(=O)NC1CC(C(=O)O)C(=O)O1 + O (water) -> CC(=O)O (acetic acid) + NC1CC(C(=O)O)C(=O)O1,hydrolysis of the C(=O)-N bond,1.5,0.4
CC(=O)NC1CC(C(=O)O)C(=O)O1 + ClCl (chlorine) -> CC(=O)NC1CC(Cl)(C(=O)O)C(=O)O1 + Cl (hydrogen chloride),chlorination of a saturated carbon,-21.2,-19.9
CC(=O)NC1CC(C(=O)O)C(=O)O1 -> CC(=O)NC1CCC(=O)O1 + O=C=O (carbon dioxide),loss of carbon dioxide,-6.2,-17.0
CC(=O)NC1CC(C(C)C)C(=O)O1 + ClCl (chlorine) -> CC(=O)NC1(Cl)CC(C(C)C)C(=O)O1 + Cl (hydrogen chloride),chlorination of a saturated carbon,-30.7,-30.2
CC(=O)NC1CC(C(C)C)C(=O)O1 + O (water) -> CC(=O)O (acetic acid) + CC(C)C1CC(N)OC1=O,hydrolysis of the C(=O)-N bond,0.6,-1.1
CC(=O)NC1CC(C(C)C)C(=O)O1 + C (methane) -> CC (ethane) + CCC1CC(NC(C)=O)OC1=O,exchange of groups with methane,4.2,3.0
CC(=O)NC1CC(C(C)C)C(=O)O1 + ClCl (chlorine) -> CC(=O)NC1CC(C(C)CCl)C(=O)O1 + Cl (hydrogen chloride),chlorination of a saturated carbon,-28.3,-27.8
CC(=O)NC1CC(C(F)(F)F)C(=O)O1 + ClCl (chlorine) -> CC(=O)NC1CC(Cl)(C(F)(F)F)C(=O)O1 + Cl (hydrogen chloride),chlorination of a saturated carbon,-20.8,-20.0
CC(=O)NC1CC(C(F)(F)F)C(=O)O1 + O (water) -> CC(=O)O (acetic acid) + NC1CC(C(F)(F)F)C(=O)O1,hydrolysis of the C(=O)-N bond,1.6,-0.1
CC(=O)NC1CC(C(F)(F)F)C(=O)O1 + C (methane) -> CC (ethane) + O=CNC1CC(C(F)(F)F)C(=O)O1,exchange of groups with methane,9.7,9.5
CC(=O)NC1CC(C(F)(F)F)C(=O)O1 + ClCl (chlorine) -> CC(=O)NC1(Cl)CC(C(F)(F)F)C(=O)O1 + Cl (hydrogen chloride),chlorination of a saturated carbon,-28.3,-27.4
CC(=O)NC1CC(C(F)(F)F)OC1=O + C (methane) -> CC (ethane) + O=CNC1CC(C(F)(F)F)OC1=O,exchange of groups with methane,9.4,9.2
CC(=O)NC1CC(C(F)(F)F)OC1=O + O (water) -> CC(=O)O (acetic acid) + NC1CC(C(F)(F)F)OC1=O,hydrolysis of the C(=O)-N bond,5.1,3.6
CC(=O)NC1CC(C(F)(F)F)OC1=O + ClCl (chlorine) -> O=C(CCl)NC1CC(C(F)(F)F)OC1=O + Cl (hydrogen chloride),chlorination of a saturated carbon,-25.9,-24.6
CC(=O)NC1CC(C(F)(F)F)OC1=O + ClCl (chlorine) -> CC(=O)NC1C(=O)OC(C(F)(F)F)C1Cl + Cl (hydrogen chloride),chlorination of a saturated carbon,-26.4,-25.7
CC(=O)NC1CC(C(N)=O)OC1=O + O (water) -> CC(=O)O (acetic acid) + NC(=O)C1CC(N)C(=O)O1,hydrolysis of the C(=O)-N bond,5.0,3.6
CC(=O)NC1CC(C(N)=O)OC1=O + O (water) -> CC(=O)NC1CC(C(=O)O)OC1=O + N (ammonia),hydrolysis of the C(=O)-N bond,4.5,4.6
CC(=O)NC1CC(C(N)=O)OC1=O + ClCl (chlorine) -> CC(=O)NC1CC(Cl)(C(N)=O)OC1=O + Cl (hydrogen chloride),chlorination of a saturated carbon,-28.0,-27.3
CC(=O)NC1CC(C(N)=O)OC1=O + C (methane) -> CC (ethane) + NC(=O)C1CC(NC=O)C(=O)O1,exchange of groups with methane,9.3,9.1
CC(=O)NC1CC(C(N)=O)OC1=O + ClCl (chlorine) -> CC(=O)NC1C(=O)OC(C(N)=O)C1Cl + Cl (hydrogen chloride),chlorination of a saturated carbon,-27.7,-26.9